A relaxed molecule, computed positions (bohr). Atoms in the order of the SMILES, hydrogens last

# C=C[C@@H](O/C=C/CO)OC(C)=O

Positions:
C1 0.950 -6.292 2.559
C2 -0.695 -5.032 1.141
C3 -0.150 -2.440 0.190
O4 -0.797 -2.338 -2.362
C5 0.028 -0.291 -3.688
C6 1.342 1.692 -2.855
C7 2.060 3.766 -4.628
O8 0.846 6.088 -4.013
O9 -1.736 -0.646 1.472
C10 -0.672 0.627 3.414
C11 -2.499 2.490 4.509
O12 1.468 0.303 4.112
H13 2.757 -5.475 3.052
H14 0.523 -8.155 3.275
H15 -2.524 -5.799 0.645
H16 1.818 -1.916 0.492
H17 -0.516 -0.466 -5.652
H18 1.874 1.912 -0.893
H19 1.634 3.208 -6.574
H20 4.073 4.170 -4.518
H21 -0.934 5.755 -3.929
H22 -4.279 1.558 4.944
H23 -1.691 3.327 6.193
H24 -2.877 3.953 3.114

Angles: C1–C2–C3 122°, C2–C3–O4 108°, C2–C3–O9 110°, O4–C3–O9 107°, C3–O4–C5 117°, O4–C5–C6 128°, C5–C6–C7 120°, C6–C7–O8 112°, C3–O9–C10 116°, O9–C10–C11 111°, O9–C10–O12 124°, C11–C10–O12 126°